Computed positions (Å) and forces (eV/Å, ±0.009), one bond to hydrogen stretched or pressed. Atoms in the order of the SMILES, hydrogens last

molecule                 bond    relaxed length (Å)  length (Å)  force on H, away from its neighbour (eV/Å)  energy above the relaxed shape (eV)
C=C/C(Cc1ccc(F)cc1)=N/O  C6–H19  1.08                1.19        -2.77                                       0.17
OB(O)/C=C/Br             O3–H8   0.96                1.25        -5.98                                       1.19

# C=C/C(Cc1ccc(F)cc1)=N/O

{"atoms": ["C", "C", "C", "C", "C", "C", "C", "C", "F", "C", "C", "N", "O", "H", "H", "H", "H", "H", "H", "H", "H", "H", "H"],
 "positions": [[-2.17, 0.71, -1.71], [-1.0, 0.62, -2.34], [0.1, -0.25, -1.94], [-0.05, -1.19, -0.77], [0.11, -0.49, 0.56], [-0.79, -0.71, 1.59], [-0.64, -0.08, 2.83], [0.43, 0.76, 3.01], [0.59, 1.38, 4.19], [1.36, 1.01, 2.01], [1.19, 0.37, 0.78], [1.16, -0.13, -2.64], [2.2, -0.96, -2.2], [-2.94, 1.39, -2.05], [-2.39, 0.12, -0.83], [-0.8, 1.24, -3.21], [0.7, -1.98, -0.87], [-1.03, -1.65, -0.82], [-1.72, -1.44, 1.42], [-1.34, -0.24, 3.63], [2.18, 1.68, 2.19], [1.9, 0.55, -0.01], [2.89, -0.78, -2.84]],
 "forces": [[-0.04, 0.03, -0.01], [0.01, 0.01, -0.01], [0.05, -0.02, -0.01], [0.01, 0.03, 0.0], [-0.06, -0.09, -0.07], [-1.98, -1.55, -0.35], [-0.1, -0.06, 0.02], [0.0, -0.01, -0.03], [-0.01, 0.0, 0.0], [0.02, 0.0, -0.02], [-0.03, 0.0, 0.05], [-0.02, 0.01, 0.0], [-0.02, 0.0, 0.01], [0.02, -0.01, 0.0], [0.0, -0.01, 0.02], [0.0, 0.0, 0.0], [0.01, -0.01, -0.01], [-0.01, 0.0, 0.01], [2.15, 1.7, 0.41], [0.01, 0.0, 0.0], [0.0, 0.0, 0.0], [0.0, 0.0, -0.01], [0.01, 0.0, -0.01]]}

# OB(O)/C=C/Br

{"atoms": ["O", "B", "O", "C", "C", "Br", "H", "H", "H", "H"],
 "positions": [[0.08, 1.56, 1.36], [-0.28, 0.51, 0.57], [-1.52, -0.06, 0.55], [0.81, -0.07, -0.38], [0.53, -1.09, -1.18], [1.78, -1.86, -2.37], [-0.6, 1.89, 1.94], [-2.35, 0.45, 1.33], [1.8, 0.36, -0.4], [-0.44, -1.57, -1.23]],
 "forces": [[0.15, 0.04, -0.03], [-0.24, 0.33, 0.39], [-4.01, 2.03, 3.37], [-0.03, -0.07, -0.04], [0.01, -0.03, -0.04], [0.0, 0.0, 0.01], [-0.02, -0.03, -0.02], [4.16, -2.28, -3.65], [-0.02, 0.01, 0.02], [0.0, 0.0, 0.0]]}